Conformers (calculated, isolated molecules, atoms numbered as in the SMILES, hydrogens last, ±0.1 kcal/mol)

C#CCCc1cccc(F)c1:

conformer: shape, relative energy (kcal/mol)
- 1: C2-C3-C4-C5 180°; C3-C4-C5-C6 -88°, 0.00
- 2: C2-C3-C4-C5 -65°; C3-C4-C5-C6 94°, 0.18

C#CCCc1cccc(SC)c1:

- 1: C2-C3-C4-C5 -65°; C3-C4-C5-C6 -85°; C8-C9-S10-C11 0°, 0.00
- 2: C2-C3-C4-C5 65°; C3-C4-C5-C6 89°; C8-C9-S10-C11 -126°, 0.55
- 3: C2-C3-C4-C5 -180°; C3-C4-C5-C6 90°; C8-C9-S10-C11 58°, 0.83
- 4: C2-C3-C4-C5 -180°; C3-C4-C5-C6 87°; C8-C9-S10-C11 126°, 0.84
- 5: C2-C3-C4-C5 -180°; C3-C4-C5-C6 91°; C8-C9-S10-C11 -125°, 0.86

C#CCc1cccc(C(=O)OO)c1:

- 1: C2-C3-C4-C5 2°; C7-C8-C9-O10 2°; C8-C9-O11-O12 -180°; C9-O11-O12-H20 0°; hydrogen bond O12-H···O10 1.82 Å, 0.00
- 2: C2-C3-C4-C5 178°; C7-C8-C9-O10 0°; C8-C9-O11-O12 180°; C9-O11-O12-H20 0°; hydrogen bond O12-H···O10 1.82 Å, 0.05
- 3: C2-C3-C4-C5 84°; C7-C8-C9-O10 177°; C8-C9-O11-O12 -180°; C9-O11-O12-H20 0°; hydrogen bond O12-H···O10 1.82 Å, 0.61
- 4: C2-C3-C4-C5 92°; C7-C8-C9-O10 -3°; C8-C9-O11-O12 -180°; C9-O11-O12-H20 0°; hydrogen bond O12-H···O10 1.82 Å, 0.65

C#CCc1cccc(CC2CCC2)c1:

- 1: C2-C3-C4-C5 -167°; C7-C8-C9-C10 88°; C8-C9-C10-C11 174°, 0.00
- 2: C2-C3-C4-C5 177°; C7-C8-C9-C10 95°; C8-C9-C10-C11 -175°, 0.05
- 3: C2-C3-C4-C5 -26°; C7-C8-C9-C10 -84°; C8-C9-C10-C11 -68°, 0.21
- 4: C2-C3-C4-C5 -60°; C7-C8-C9-C10 -87°; C8-C9-C10-C11 -69°, 0.52
- 5: C2-C3-C4-C5 79°; C7-C8-C9-C10 -96°; C8-C9-C10-C11 68°, 0.56